Reaction thermochemistry, computed (gas phase, 298.15 K, machine-learned potential, ±0.6 kcal/mol):

reaction: type, ΔH (kcal/mol), ΔG (kcal/mol)
FC(F)(F)CB[SiH3] + ClCl (chlorine) = FC(F)(F)C(Cl)B[SiH3] + Cl (hydrogen chloride): chlorination of a saturated carbon, -24.9, -24.2
FC(F)(F)CB[SiH3] + C (methane) = CB[SiH3] + CC(F)(F)F: exchange of groups with methane, 0.7, -1.2
FC(F)(F)CB[SiH3] + C (methane) = CCB[SiH3] + FC(F)F (fluoroform): exchange of groups with methane, 11.2, 8.7
Cc1cnnc(S)n1 + ClCl (chlorine) = Cc1nc(S)nnc1Cl + Cl (hydrogen chloride): chlorination of the aromatic ring, -28.8, -27.8
Cc1cnnc(S)n1 + ClCl (chlorine) = Sc1nncc(CCl)n1 + Cl (hydrogen chloride): chlorination of a saturated carbon, -24.2, -23.2
Cc1cnnc(S)n1 + O[N+](=O)[O-] (nitric acid) = Cc1nc(S)nnc1[N+](=O)[O-] + O (water): nitration of the aromatic ring with nitric acid, -23.0, -21.2
N#CCC1CCC1[N+](=O)[O-] + C (methane) = C#N (hydrogen cyanide) + CCC1CCC1[N+](=O)[O-]: exchange of groups with methane, 9.2, 8.8
N#CCC1CCC1[N+](=O)[O-] + [H][H] (hydrogen) = CCC(CCC#N)[N+](=O)[O-]: opening of the four-membered ring with hydrogen, -32.8, -25.8
N#CCC1CCC1[N+](=O)[O-] + [H][H] (hydrogen) = CCC(CC#N)C[N+](=O)[O-]: opening of the four-membered ring with hydrogen, -30.9, -23.1
N#CCC1CCC1[N+](=O)[O-] + ClCl (chlorine) = N#CCC1(Cl)CCC1[N+](=O)[O-] + Cl (hydrogen chloride): chlorination of a saturated carbon, -28.3, -27.3
N#CCC1CCC1[N+](=O)[O-] + O (water) = NC(=O)CC1CCC1[N+](=O)[O-]: addition of water to the C≡N bond, -17.8, -6.5
N#CCC1CCC1[N+](=O)[O-] + ClCl (chlorine) = N#CCC1C(Cl)CC1[N+](=O)[O-] + Cl (hydrogen chloride): chlorination of a saturated carbon, -29.6, -29.2
N#CCC1CCC1[N+](=O)[O-] + 3 [H][H] (hydrogen) = N#CCC1CCC1N + 2 O (water): reduction of the nitro group with hydrogen, -104.4, -101.0
N#CCC1CCC1[N+](=O)[O-] + C (methane) = CC#N (acetonitrile) + CC1CCC1[N+](=O)[O-]: exchange of groups with methane, 1.7, 0.4
NCCC(=O)NCCl + C (methane) = CC(=O)NCCl + CCN (ethylamine): exchange of groups with methane, 6.9, 4.4
NCCC(=O)NCCl + ClCl (chlorine) = NC(Cl)CC(=O)NCCl + Cl (hydrogen chloride): chlorination of a saturated carbon, -33.7, -33.0
NCCC(=O)NCCl + ClCl (chlorine) = NCCC(=O)NC(Cl)Cl + Cl (hydrogen chloride): chlorination of a saturated carbon, -26.4, -25.7
NCCC(=O)NCCl + C (methane) = CCC(=O)NCCl + CN (methylamine): exchange of groups with methane, 7.6, 4.9
NCCC(=O)NCCl + O (water) = NCCC(=O)O + NCCl: hydrolysis of the C(=O)-N bond, 3.0, 1.5
NCCC(=O)NCCl + O (water) = NCCC(=O)NCO + Cl (hydrogen chloride): exchange of chlorine for hydroxyl, 1.4, 2.3
CCOC(=O)C(O)OC(C)=O + C (methane) = CC(=O)OC(C)O + CCOC=O: exchange of groups with methane, 1.7, -0.6
CCOC(=O)C(O)OC(C)=O + ClCl (chlorine) = CC(=O)OC(O)C(=O)OC(C)Cl + Cl (hydrogen chloride): chlorination of a saturated carbon, -28.8, -28.0
CCOC(=O)C(O)OC(C)=O + O (water) = CC(=O)O (acetic acid) + CCOC(=O)C(O)O: hydrolysis of the C(=O)-O bond, 1.9, -0.1
CCOC(=O)C(O)OC(C)=O + C (methane) = CC (ethane) + CCOC(=O)C(O)OC=O: exchange of groups with methane, 10.7, 10.5
CCOC(=O)C(O)OC(C)=O = CCOC(=O)C(=O)OC(C)=O + [H][H] (hydrogen): loss of hydrogen from the alcohol, 18.9, 9.9
CCOC(=O)C(O)OC(C)=O + O (water) = CC(=O)OC(O)C(=O)O + CCO (ethanol): hydrolysis of the C(=O)-O bond, 5.0, 4.1
CCOC(=O)C(O)OC(C)=O + ClCl (chlorine) = CCOC(=O)C(O)(Cl)OC(C)=O + Cl (hydrogen chloride): chlorination of a saturated carbon, -28.1, -27.2
C#CC(C)CCC1CC1 + ClCl (chlorine) = C#CC(C)CC(Cl)C1CC1 + Cl (hydrogen chloride): chlorination of a saturated carbon, -32.4, -31.9
C#CC(C)CCC1CC1 + [H][H] (hydrogen) = C#CC(C)CCCCC: opening of the three-membered ring with hydrogen, -35.7, -28.6
C#CC(C)CCC1CC1 + [H][H] (hydrogen) = C=CC(C)CCC1CC1: hydrogenation of the C#C bond to C=C, -39.7, -31.3
C#CC(C)CCC1CC1 + C (methane) = C#CC(C)CC + CC1CC1 (methylcyclopropane): exchange of groups with methane, 3.3, 0.9
C#CC(C)CCC1CC1 + [H][H] (hydrogen) = C#CC(C)CCC(C)C: opening of the three-membered ring with hydrogen, -37.0, -29.0
C#CC(C)CCC1CC1 + ClCl (chlorine) = C#CC(C)CCC1(Cl)CC1 + Cl (hydrogen chloride): chlorination of a saturated carbon, -31.4, -30.4
C[Si](C)(C)C1NC(=O)C1[N+](=O)[O-] + ClCl (chlorine) = C[Si](C)(C)C1NC(=O)C1(Cl)[N+](=O)[O-] + Cl (hydrogen chloride): chlorination of a saturated carbon, -23.7, -22.7
C[Si](C)(C)C1NC(=O)C1[N+](=O)[O-] + ClCl (chlorine) = C[Si](C)(C)C1(Cl)NC(=O)C1[N+](=O)[O-] + Cl (hydrogen chloride): chlorination of a saturated carbon, -30.5, -29.1
C[Si](C)(C)C1NC(=O)C1[N+](=O)[O-] + 3 [H][H] (hydrogen) = C[Si](C)(C)C1NC(=O)C1N + 2 O (water): reduction of the nitro group with hydrogen, -108.1, -105.0
C[Si](C)(C)C1(C#N)NC(S(C)(=O)=O)CO1 + C (methane) = C#N (hydrogen cyanide) + CC1([Si](C)(C)C)NC(S(C)(=O)=O)CO1: exchange of groups with methane, 6.9, 6.6
C[Si](C)(C)C1(C#N)NC(S(C)(=O)=O)CO1 + O (water) = C[Si](C)(C)C1(C(N)=O)NC(S(C)(=O)=O)CO1: addition of water to the C≡N bond, -20.5, -8.8
C[Si](C)(C)C1(C#N)NC(S(C)(=O)=O)CO1 + ClCl (chlorine) = C[Si](C)(C)C1(C#N)NC(S(C)(=O)=O)C(Cl)O1 + Cl (hydrogen chloride): chlorination of a saturated carbon, -28.2, -27.1
C[Si](C)(C)C1(C#N)NC(S(C)(=O)=O)CO1 + ClCl (chlorine) = C[Si](C)(C)C1(C#N)NC(S(=O)(=O)CCl)CO1 + Cl (hydrogen chloride): chlorination of a saturated carbon, -20.8, -19.9